# Enthalpies of isomers of C7H12O3 (calculated, gas phase, 298.15 K, ±0.8 kJ/mol)

isomer: enthalpy above the lowest of these (kJ/mol)
C/C=C/C(=O)OCCOC: 0.0
C/C=C\C(=O)OCCOC: 8.2